# Computed proton affinities (isolated molecules, 298.15 K, ±0.02 eV)

## CC(=O)NN1CCC(S)C1

ion formed	atom	proton affinity (eV)
CC(=O)N[NH+]1CCC(S)C1	N	9.693
CC(=[OH+])NN1CCC(S)C1	O	9.666

## CC(=O)NN1CCC([N+](=O)[O-])C1

ion formed	atom	proton affinity (eV)
CC(=[OH+])NN1CCC([N+](=O)[O-])C1	O	9.620
CC(=O)N[NH+]1CCC([N+](=O)[O-])C1	N	9.524

## CC(=O)OC1CCN(C#N)C1

ion formed	atom	proton affinity (eV)
CC(=O)OC1CCN(C#[NH+])C1	N	9.036
CC(=O)OC1CC[NH+](C#N)C1	N	8.770
CC(=[OH+])OC1CCN(C#N)C1	O	8.499
CC(=O)[OH+]C1CCN(C#N)C1	O	7.560

## CC(=O)OC1CCN(C(C)=O)C1

ion formed	atom	proton affinity (eV)
CC(=O)OC1CCN(C(C)=[OH+])C1	O	9.577

## CC(=O)OC1CCN(C(C)C)C1

ion formed	atom	proton affinity (eV)
CC(=O)OC1CC[NH+](C(C)C)C1	N	10.322

## CC(=O)OC1CCN(C)C1

ion formed	atom	proton affinity (eV)
CC(=O)OC1CC[NH+](C)C1	N	10.210

## CC(=O)OC1CCN(C2CC2)C1

ion formed	atom	proton affinity (eV)
CC(=O)OC1CC[NH+](C2CC2)C1	N	10.221

## CC(=O)OC1CCN(CN)C1

ion formed	atom	proton affinity (eV)
CC(=O)OC1CC[NH+](CN)C1	N	10.305
CC(=O)OC1CCN(C[NH3+])C1	N	9.920

## CC(=O)OC1CCN(Cl)C1

ion formed	atom	proton affinity (eV)
CC(=O)OC1CC[NH+](Cl)C1	N	9.527
CC(=O)[OH+]C1CCN(Cl)C1	O	7.940

## CC(=O)OC1CCN(N)C1

ion formed	atom	proton affinity (eV)
CC(=O)OC1CC[NH+](N)C1	N	9.990
CC(=O)OC1CCN([NH3+])C1	N	9.735

## CC(=O)OC1CCN(S(C)(=O)=O)C1

ion formed	atom	proton affinity (eV)
CC(=O)OC1CCN(S(C)(=O)=[OH+])C1	O	8.939

## CC(=O)OC1CCN(c2ccccc2)C1

ion formed	atom	proton affinity (eV)
CC(=O)OC1CC[NH+](c2ccccc2)C1	N	10.010